## Reaction thermochemistry (calculated, isolated molecules, 298.15 K, machine-learned potential, ±3 kJ/mol)

reaction	heat of reaction (kJ/mol)	Gibbs energy of reaction (kJ/mol)
C=NC(=O)Cc1cccs1 + [H][H] = CNC(=O)Cc1cccs1	-159.5	-124.7
C=NC(=O)Cc1cccs1 + C = C=NC(C)=O + Cc1cccs1	6.9	-4.2
CC#CC=NC(=O)CC(C)C + C = CC#CC=NC=O + CCC(C)C	49.6	37.9
CC#CC=NC(=O)CC(C)C + C = CC#CC=NC(C)=O + CC(C)C	14.1	3.9
CC#CC=NC(=O)CNC(C)=O + [H][H] = CC#CCNC(=O)CNC(C)=O	-131.7	-97.3
CC#CC=NC(=O)CNC(C)=O + [H][H] = CC=CC=NC(=O)CNC(C)=O	-181.9	-145.2
CC#CC=NC(=O)Cc1cccs1 + [H][H] = CC#CCNC(=O)Cc1cccs1	-134.8	-100.7
CC#CC=NC(=O)Cc1cccs1 + O[N+](=O)[O-] = CC#CC=NC(=O)Cc1ccc([N+](=O)[O-])s1 + O	-106.0	-101.7
CC#CC=NC(C)=O + C = C#CC=NC(C)=O + CC	36.0	37.2
CC#CC=NC(C)=O + C = C#CC + CC=NC(C)=O	14.3	13.0
CC(=O)C=NC(C)=O + NO = CC(=O)N=CC(C)=NO + O	-65.2	-57.0
CC(=O)C=NC(C)=O + CN = CN=C(C)C=NC(C)=O + O	-20.2	-15.2
CC(=O)CC(=O)N=C[SiH3] + ClCl = O=C(CCl)CC(=O)N=C[SiH3] + Cl	-103.9	-98.9
CC(=O)CC(=O)N=C[SiH3] + CO = COC(C)(O)CC(=O)N=C[SiH3]	-50.2	10.9
CC(=O)N=CC#N + O = CC(=O)N=CC(N)=O	-101.1	-54.5
CC(=O)N=CC#N + ClCl = N#CC=NC(=O)CCl + Cl	-96.6	-95.2
CC(=O)N=CC(C)(C)C + ClCl = CC(C)(C)C=NC(=O)CCl + Cl	-102.9	-100.1
CC(=O)N=CC(C)(C)C + C = C=NC(C)=O + CC(C)(C)C	37.4	35.9
CC(=O)N=CC1CC1 + [H][H] = CCCC=NC(C)=O	-141.6	-110.7
CC(=O)N=CC1CC1 + ClCl = CC(=O)N=CC1CC1Cl + Cl	-114.2	-112.3
CC(=O)N=CC1CO1 + C = CC + O=CN=CC1CO1	48.9	50.4
CC(=O)N=CC1CO1 + O = CC(=O)N=CC(O)CO	-98.7	-53.1
CC(=O)N=CCC#N + ClCl = CC(=O)N=CC(Cl)C#N + Cl	-89.0	-86.9
CC(=O)N=CCC#N + C = C#N + CCC=NC(C)=O	23.8	22.6